**Calculated vibrations (gas phase, harmonic)**

N#C[C@@H](CF)Cc1ccncc1, C9H9FN2:

Vibrational wavenumbers, cm⁻¹: 36, 66, 82, 133, 150, 188, 249, 332, 352, 386, 445, 500, 510, 536, 656, 678, 759, 784, 843, 856, 891, 921, 983, 1006, 1007, 1011, 1062, 1086, 1094, 1109, 1124, 1218, 1241, 1248, 1252, 1276, 1317, 1332, 1374, 1388, 1435, 1448, 1494, 1521, 1533, 1611, 1649, 2293, 3064, 3072, 3076, 3123, 3136, 3173, 3177, 3192, 3198
Zero-point energy: 4.505 eV
Entropy at 298.15 K (vibrations below 60 cm^-1 counted as 60): 431.0 J/(mol K)
Rotational constants (GHz): 1.375, 0.732, 0.548

Cc1ccc(C)[nH]1, C6H9N:

Vibrational wavenumbers, cm⁻¹: 109, 122, 180, 252, 286, 388, 455, 604, 630, 645, 700, 781, 835, 973, 986, 1015, 1027, 1058, 1062, 1070, 1211, 1280, 1288, 1416, 1419, 1432, 1460, 1492, 1492, 1513, 1514, 1574, 1651, 3030, 3031, 3086, 3087, 3134, 3135, 3240, 3255, 3673
Zero-point energy: 3.756 eV
Entropy at 298.15 K (vibrations below 60 cm^-1 counted as 60): 342.3 J/(mol K)
Rotational constants (GHz): 6.344, 2.030, 1.568

C#Cc1cncc(Cc2ccccc2)c1, C14H11N:

Vibrational wavenumbers, cm⁻¹: 13, 20, 51, 126, 133, 191, 231, 279, 349, 352, 409, 450, 465, 481, 526, 553, 569, 627, 629, 644, 664, 708, 714, 725, 777, 826, 858, 902, 928, 933, 950, 972, 975, 987, 1006, 1019, 1044, 1050, 1099, 1168, 1174, 1178, 1188, 1200, 1229, 1258, 1281, 1324, 1341, 1357, 1366, 1453, 1474, 1485, 1493, 1533, 1609, 1634, 1639, 1654, 2168, 3042, 3089, 3158, 3169, 3169, 3182, 3184, 3187, 3196, 3208, 3462
Zero-point energy: 5.609 eV
Entropy at 298.15 K (vibrations below 60 cm^-1 counted as 60): 463.5 J/(mol K)
Rotational constants (GHz): 1.068, 0.353, 0.303

CC(C)N(N)c1nnc(Cl)cc1[C@@](CBr)(CC#N)CCSC1CC1, C16H23BrClN5S:

Vibrational wavenumbers, cm⁻¹: 15, 22, 40, 49, 52, 54, 65, 72, 74, 93, 100, 115, 140, 157, 160, 180, 194, 203, 211, 222, 244, 252, 272, 289, 318, 324, 333, 359, 364, 369, 378, 403, 419, 437, 449, 456, 480, 491, 564, 594, 630, 649, 681, 694, 706, 732, 775, 790, 794, 818, 828, 838, 854, 879, 904, 916, 919, 930, 933, 938, 947, 970, 974, 1010, 1047, 1054, 1067, 1085, 1091, 1099, 1105, 1114, 1130, 1137, 1145, 1170, 1184, 1195, 1201, 1204, 1212, 1224, 1237, 1259, 1272, 1279, 1298, 1320, 1323, 1330, 1340, 1366, 1371, 1382, 1386, 1412, 1424, 1433, 1460, 1467, 1485, 1490, 1495, 1499, 1502, 1505, 1513, 1524, 1554, 1609, 1658, 2294, 3006, 3038, 3039, 3042, 3048, 3089, 3092, 3104, 3112, 3117, 3120, 3124, 3128, 3145, 3153, 3160, 3167, 3169, 3235, 3238, 3250, 3401, 3561
Zero-point energy: 10.328 eV
Entropy at 298.15 K (vibrations below 60 cm^-1 counted as 60): 735.7 J/(mol K)
Rotational constants (GHz): 0.160, 0.128, 0.116

CNc1cc(Cc2nc(SC)no2)c2ncsc2c1C, C13H14N4OS2:

Vibrational wavenumbers, cm⁻¹: 11, 23, 31, 72, 77, 118, 133, 141, 149, 166, 182, 188, 196, 221, 237, 266, 282, 300, 327, 344, 370, 413, 420, 454, 490, 499, 533, 545, 603, 629, 667, 677, 686, 706, 730, 740, 754, 821, 831, 838, 871, 893, 914, 936, 954, 986, 988, 1016, 1039, 1051, 1052, 1082, 1139, 1159, 1166, 1188, 1233, 1265, 1289, 1302, 1317, 1333, 1349, 1364, 1384, 1413, 1429, 1469, 1470, 1475, 1479, 1484, 1491, 1498, 1500, 1502, 1521, 1533, 1560, 1615, 1631, 1646, 3006, 3017, 3062, 3074, 3078, 3088, 3124, 3139, 3139, 3163, 3163, 3200, 3221, 3630
Zero-point energy: 7.064 eV
Entropy at 298.15 K (vibrations below 60 cm^-1 counted as 60): 595.4 J/(mol K)
Rotational constants (GHz): 0.506, 0.154, 0.126

COCCC(=O)N(C)Cc1cccs1, C10H15NO2S:

Vibrational wavenumbers, cm⁻¹: 21, 33, 54, 71, 90, 111, 118, 122, 165, 198, 217, 236, 272, 310, 334, 414, 450, 497, 549, 567, 583, 618, 636, 707, 728, 761, 819, 832, 864, 872, 926, 935, 1001, 1003, 1060, 1087, 1093, 1096, 1136, 1150, 1172, 1177, 1186, 1220, 1230, 1240, 1280, 1304, 1318, 1349, 1382, 1396, 1425, 1454, 1469, 1473, 1475, 1485, 1488, 1500, 1506, 1515, 1529, 1536, 1574, 1710, 2995, 3012, 3025, 3047, 3048, 3053, 3066, 3096, 3097, 3139, 3139, 3165, 3216, 3229, 3256
Zero-point energy: 6.553 eV
Entropy at 298.15 K (vibrations below 60 cm^-1 counted as 60): 525.1 J/(mol K)
Rotational constants (GHz): 1.331, 0.257, 0.240